Reaction thermochemistry, calculated (gas phase, 298.15 K, ±3 kJ/mol)

reaction	reaction enthalpy (kJ/mol)	ΔG (kJ/mol)	log10 K
CC(C)(C)c1nc2ccc(C3CC3)cc2[nH]1 + chlorine (ClCl) = CC(C)(CCl)c1nc2ccc(C3CC3)cc2[nH]1 + hydrogen chloride (Cl)	-122.1	-118.8	20.8
CC(C)(C)c1nc2ccc(C3CC3)cc2[nH]1 + nitric acid (O[N+](=O)[O-]) = CC(C)(C)c1nc2cc([N+](=O)[O-])c(C3CC3)cc2[nH]1 + water (O)	-120.3	-114.2	20.0
CC#CCC(=NC)OC + hydrogen ([H][H]) = CC#CCC(NC)OC	-62.0	-24.0	4.2
CC#CCC(=NC)OC + methane (C) = CC#CC + CN=C(C)OC	-0.4	-6.4	1.1
C=Cc1coc(OC(C)=O)n1 + hydrogen chloride (Cl) = CC(=O)Oc1nc(CCCl)co1	-53.3	-9.0	1.6
C=Cc1coc(OC(C)=O)n1 + hydrogen bromide (Br) = CC(=O)Oc1nc(CCBr)co1	-61.4	-18.2	3.2
CC(C)(C)CC(=O)NCC(=O)O + water (O) = CC(C)(C)CC(=O)O + glycine (NCC(=O)O)	24.0	15.9	-2.8
CC(C)(C)CC(=O)NCC(=O)O + methane (C) = isobutane (CC(C)C) + CCC(=O)NCC(=O)O	20.1	8.8	-1.5